Geometry (computed, isolated molecules, Å, at the energy minimum)

30
C10H14N4O2
H 3.6763 3.7400 1.6395
H 1.7251 -0.8946 2.6269
C 0.7668 -0.4280 2.8682
C -1.1018 -1.1755 -1.4532
H -1.3239 -0.8271 2.5268
C -0.3567 -1.1268 2.1133
H -0.1547 1.5086 2.6749
N -0.4608 -0.1256 -1.9594
H -2.9674 -1.8419 -2.1829
C 1.1945 1.2047 1.0159
H 0.2828 3.0017 0.0206
C 0.8207 1.0472 2.4951
C -1.9104 -2.0222 -2.3912
O -2.0438 -0.4784 -4.2783
H -0.3063 -2.2111 2.2036
H 1.5517 1.5829 3.0967
H 2.2306 0.8741 0.8997
H -2.2022 -2.4763 -4.4596
H -0.5726 -1.9221 -4.0728
H -1.7150 -3.0672 -2.1445
C -1.6349 -1.7642 -3.8633
N 0.2682 0.6360 -1.1436
N 2.0088 3.5299 0.8412
N -1.0919 -1.5335 -0.1581
H -1.4742 0.1367 -3.8024
H 0.6160 -0.5467 3.9403
C 1.1321 2.6406 0.5848
O 3.0865 2.9870 1.5646
C 0.3304 0.3308 0.1431
C -0.3736 -0.7790 0.6540

Structure: OCCc1nnc2c(n1)CCC[C@@H]2/C=N\O

21
C8H8N4O
H -2.9905 0.3192 1.3874
H -0.9415 1.6231 -1.2915
H -3.2596 2.1197 -0.7259
C 3.0474 -1.3240 -0.9278
H 2.5139 -0.5930 -2.9009
H 3.9957 -1.7349 -1.2495
H -1.8900 0.1603 -1.3826
H 1.6876 -1.4696 2.7793
C 2.2035 -0.6760 -1.8671
N 1.0419 -0.1583 -1.5427
O -3.5177 0.6954 0.6732
C -2.6566 1.6000 0.0163
H -2.2670 2.3453 0.7156
C 1.5320 -0.9206 0.6868
N -0.8882 0.1110 1.5114
C -0.5449 0.2265 0.2506
C 0.6990 -0.2879 -0.2352
N 2.7325 -1.4522 0.3396
C 1.0733 -0.9902 2.0285
C -1.5007 0.9069 -0.6866
N -0.0699 -0.5007 2.4209

Structure: OCCc1nncc2nccnc12

41
C13H22N4OS
C 1.5001 -0.2587 -2.4814
H 1.2895 3.5763 3.7122
H -1.3276 2.0342 3.9958
N -1.6669 3.0568 0.1138
H -1.1642 -1.1324 0.7010
H 2.5710 -3.5357 -3.6656
H -0.2287 -4.7164 -1.3580
O -0.3782 4.4837 4.5380
C -0.0217 -4.0060 -2.1567
H -2.2891 0.5477 2.0502
H 2.0861 -3.7828 -1.3486
C 0.3704 3.3270 4.2486
H -1.0374 0.0864 -1.4642
H -1.6947 -2.6867 -1.3720
H -0.1606 -4.4969 -3.1185
N -1.1585 4.1864 0.4650
H 1.1308 -2.5748 -3.9726
C 0.9329 -0.7255 -1.1447
H 1.7374 -0.6170 -0.4095
H 0.6445 2.8825 5.2031
H 0.0414 -0.0622 1.3896
H 1.8731 0.7615 -2.3929
C 1.9137 -2.7792 -3.2389
C -0.4291 2.3108 3.4398
H 0.1634 1.4040 3.2985
N -1.4709 2.2082 1.1436
C -1.8936 0.8209 1.0727
H 0.4238 -2.5390 -0.1226
C -0.7509 -2.6644 -1.9143
H -0.8958 -2.1152 -2.8447
C -0.2272 0.1827 -0.7347
C 1.3206 -3.2678 -1.9271
C -0.8232 2.8673 2.1163
H -0.5072 4.9404 3.6985
C -0.7683 -0.1162 0.6568
C 0.5107 -2.1903 -1.1540
H -2.7083 0.7917 0.3521
H 0.1023 1.2237 -0.7815
H 0.7313 -0.2606 -3.2586
S 2.8837 -1.2705 -3.0441
N -0.6243 4.1060 1.7098

Structure: OCCc1nnnn1CCC[C@@H]1CSC[C@@H]2CC[C@H]12

41
C13H22N4OS
H 2.2530 -1.0309 1.8091
H 4.0579 0.3552 0.8544
C 1.2511 2.8749 -0.6203
H -2.0059 -2.7133 0.5012
N 1.9808 2.7839 2.8890
C -1.8905 -2.2589 -2.1244
H -2.4736 -3.1535 -1.8975
H -2.8916 -0.9191 1.9370
C 1.6838 2.6130 0.7814
H 1.3967 -3.2428 -0.6008
H -1.9186 0.2863 1.0544
H 2.7420 -1.6143 0.2241
C 3.0354 0.4671 0.5014
H 0.2097 -2.3568 1.4596
H -1.4254 -0.3467 -1.2957
C 0.7896 -0.6778 0.2636
H -1.8346 2.7029 0.0808
S -0.1252 -2.6922 -2.2847
N 2.6373 1.7330 2.5321
C -2.4203 -0.6778 0.9869
H -4.0244 -1.5499 -0.2317
C -0.1720 3.3957 -0.6665
C 0.3238 -3.0535 -0.5554
C -0.0209 -1.9535 0.4664
N 2.4699 1.6090 1.2012
H -0.1587 -3.9859 -0.2588
C -2.0011 -1.2345 -1.0254
C -3.2821 -0.7545 -0.3074
H 0.7790 -0.4147 -0.7976
O -1.0331 2.3289 -0.2869
C 2.2290 -0.8009 0.7421
H 3.0637 0.7166 -0.5580
C -1.5173 -1.7449 0.3342
H 0.3017 0.1423 0.7942
H -2.1841 -1.8902 -3.1070
H -0.2713 4.2384 0.0169
H 1.9176 3.6133 -1.0697
H -0.4035 3.7267 -1.6812
H -3.7560 0.1559 -0.6678
H 1.3142 1.9647 -1.2157
N 1.3738 3.3589 1.8226

Structure: OCCc1nnnn1CCC[C@@H]1CSC[C@H]2CC[C@H]12

17
C5H7FN2OS
C 0.9741 0.8601 -0.4719
H 1.9053 1.4001 -0.3079
C 0.4934 0.3539 0.8490
H 1.6488 0.1447 -2.3804
F -3.0933 0.4341 1.1049
H 0.0998 -1.6283 -2.3006
H -2.2450 -0.9998 -0.0164
H -1.8892 0.6637 -0.4982
S -0.7473 -0.5491 2.7993
O -0.0406 -0.8719 -1.7295
N 1.4027 0.1828 1.8582
C -0.7839 -0.0139 1.1940
H 1.9166 -0.9855 -1.0369
C -2.0125 -0.0029 0.3516
C 1.2178 -0.2622 -1.4630
H 0.2510 1.5544 -0.9014
N 0.9021 -0.2802 2.9491

Structure: OCCc1nnsc1CF

18
C5H5F3N2O3
H -0.0378 1.3652 -3.3190
H -1.4810 2.1828 -1.5370
N 0.0871 -0.0456 0.4598
H 1.2568 -0.1496 -1.3437
H -0.7705 -0.0438 -2.5514
O 1.2430 0.3075 -2.1908
F 1.1368 -2.8471 3.2466
H 0.2043 2.4263 -1.0576
C -0.0682 0.7825 -2.4013
F 2.0087 -1.1085 2.3370
O -0.2017 -1.3993 2.3914
C -0.8127 0.8898 -0.0262
O -1.7254 0.0705 1.7250
C 1.0359 -1.9938 2.2540
C -0.5482 -0.4729 1.4951
C -0.5583 1.6739 -1.2620
N -1.9069 1.0030 0.6706
F 1.1381 -2.6409 1.1095

Structure: OCCc1noc(OC(F)(F)F)n1